**Enthalpies of isomers (computed, gas phase, 298.15 K)**

C7H12BrNO2 (±0.5 kcal/mol)

| isomer | relative enthalpy (kcal/mol) |
| --- | --- |
| CC[C@@]1(C=O)NC[C@H](Br)CO1 | 30.4 |
| CC(=O)C[C@@H](Br)CNC(C)=O | 0.0 |
| C=C[C@@H](Br)OC(=O)CN(C)C | 41.1 |
| CC(=O)NCC[C@@H](Br)[C@@H]1CO1 | 31.5 |

C5H3BrN2O (±0.4 kcal/mol)

| isomer | relative enthalpy (kcal/mol) |
| --- | --- |
| N#CCc1cc(Br)no1 | 0.0 |
| [N-]=[N+]=Cc1ccc(Br)o1 | 13.0 |

C7H9BrO2 (±0.2 kcal/mol)

| isomer | relative enthalpy (kcal/mol) |
| --- | --- |
| CC(=O)C/C=C/C(=O)CBr | 0.0 |
| CC(=O)C/C=C\C(=O)CBr | 0.2 |

C8H10O3S (±0.2 kcal/mol)

| isomer | relative enthalpy (kcal/mol) |
| --- | --- |
| C#C[C@@H]1CC[C@@H](S(C)(=O)=O)C1=O | 0.0 |
| C#C[C@@H]1CC[C@H](S(C)(=O)=O)C1=O | 0.4 |

C6H8N2O4 (±0.2 kcal/mol)

| isomer | relative enthalpy (kcal/mol) |
| --- | --- |
| NC(=O)[C@@H]1C(=O)N[C@H]1CC(=O)O | 0.1 |
| NC(=O)[C@@H]1C(=O)N[C@@H]1CC(=O)O | 0.0 |

C11H17FN4O2S (±0.3 kcal/mol)

| isomer | relative enthalpy (kcal/mol) |
| --- | --- |
| Cc1nnncc1NS(=O)(=O)[C@@]1(C)CCCC[C@@H]1F | 0.0 |
| Cc1nnncc1NS(=O)(=O)[C@@]1(C)CCCC[C@H]1F | 1.7 |

C7H15NO2 (±0.2 kcal/mol)

| isomer | relative enthalpy (kcal/mol) |
| --- | --- |
| C/N=C(\CCO)CCOC | 0.4 |
| C/N=C(/CCO)CCOC | 0.0 |

C12H19ClN4 (±0.3 kcal/mol)

| isomer | relative enthalpy (kcal/mol) |
| --- | --- |
| N[C@@H]1CC[C@H](Cl)C[C@@H](Nc2ccncn2)CC1 | 1.4 |
| N[C@@H]1CC[C@@H](Cl)C[C@@H](Nc2ccncn2)CC1 | 0.9 |
| N[C@@H]1CC[C@@H](Cl)C[C@H](Nc2ccncn2)CC1 | 1.0 |
| N[C@@H]1CC[C@H](Cl)C[C@H](Nc2ccncn2)CC1 | 0.0 |